Calculated bonds broken and formed (gas phase, 298.15 K, bond dissociation enthalpies in kcal/mol, from a machine-learned potential, ±0.5 kcal/mol)

O=C1OCC1Cl + hydrogen ([H][H]) → hydrogen chloride (Cl) + O=C1CCO1; broken Cl-C in O=C1OCC1Cl 79.6, H-H in hydrogen ([H][H]) 104.1; formed Cl-H in hydrogen chloride (Cl) 103.0, C-H in O=C1CCO1 100.4; ΔH 183.7 - 203.4 = -19.7 kcal/mol

CCCCCSC + hydrogen chloride (Cl) → CCCCl + CCSC; broken C-C in CCCCCSC 87.9, Cl-H in hydrogen chloride (Cl) 103.0; formed C-Cl in CCCCl 85.1, C-H in CCSC 100.4; ΔH 190.9 - 185.5 = 5.4 kcal/mol

CC(=O)OCCC#N + hydrogen ([H][H]) → hydrogen cyanide (C#N) + ethyl acetate (CCOC(C)=O); broken C-C in CC(=O)OCCC#N 120.9, H-H in hydrogen ([H][H]) 104.1; formed C-H in hydrogen cyanide (C#N) 126.3, C-H in ethyl acetate (CCOC(C)=O) 102.9; ΔH 225.0 - 229.2 = -4.2 kcal/mol